Conformers of C=C[C@H]1CCC[C@@H](c2ccccc2)C1, calculated (gas phase, atoms numbered as in the SMILES, hydrogens last, ±0.1 kcal/mol)

conformer	shape	ΔE (kcal/mol)
1	C1-C2-C3-C4 119°; C6-C7-C8-C9 -118°; C2 on C3 equatorial; C8 on C7 equatorial	0.00
2	C1-C2-C3-C4 -120°; C6-C7-C8-C9 -117°; C2 on C3 equatorial; C8 on C7 equatorial	0.30
3	C1-C2-C3-C4 124°; C6-C7-C8-C9 -115°	6.44
4	C1-C2-C3-C4 -127°; C6-C7-C8-C9 -114°	6.78
5	C1-C2-C3-C4 116°; C6-C7-C8-C9 55°	7.59